# Computed reaction enthalpies from bond strengths (gas phase, 298.15 K, bond dissociation enthalpies in kJ/mol, from a machine-learned potential, ±2 kJ/mol)

Cc1nc(N(C)C)c[nH]1 + [H][H] (hydrogen) -> C (methane) + CNc1c[nH]c(C)n1
Broken: C-N in Cc1nc(N(C)C)c[nH]1 281.7, H-H in [H][H] (hydrogen) 435.4
Formed: C-H in C (methane) 438.0, N-H in CNc1c[nH]c(C)n1 351.4
ΔH = 717.1 - 789.4 = -72.3 kJ/mol